Calculated heats of reaction (gas phase, 298.15 K, from a machine-learned potential, ±0.8 kcal/mol):

| reaction | type | reaction enthalpy (kcal/mol) |
| --- | --- | --- |
| C1CCC(OC2CC3OCCCC3CCCS2)CC1 + ClCl (chlorine) -> ClC1COC2CC(OC3CCCCC3)SCCCC2C1 + Cl (hydrogen chloride) | chlorination of a saturated carbon | -29.3 |
| C1CCC(OC2CC3OCCCC3CCCS2)CC1 + OO (hydrogen peroxide) -> O=S1CCCC2CCCOC2CC1OC1CCCCC1 + O (water) | oxidation of the sulfur atom with hydrogen peroxide | -47.1 |
| C1CCC(SCC2CNC2)C1 + ClCl (chlorine) -> ClC1CCC(SCC2CNC2)C1 + Cl (hydrogen chloride) | chlorination of a saturated carbon | -32.0 |
| C1CCC(SCC2CNC2)C1 + ClCl (chlorine) -> ClC(SC1CCCC1)C1CNC1 + Cl (hydrogen chloride) | chlorination of a saturated carbon | -30.9 |
| C1CCC(SCN2CCCN2)CC1 + OO (hydrogen peroxide) -> O=S(CN1CCCN1)C1CCCCC1 + O (water) | oxidation of the sulfur atom with hydrogen peroxide | -46.1 |
| C1CCC(SCN2CCCN2)CC1 + ClCl (chlorine) -> ClC1(SCN2CCCN2)CCCCC1 + Cl (hydrogen chloride) | chlorination of a saturated carbon | -29.5 |
| C1CCC2(CCCc3nnns3)NNCCCC2C1 + ClCl (chlorine) -> ClC(CCc1nnns1)C12CCCCC1CCCNN2 + Cl (hydrogen chloride) | chlorination of a saturated carbon | -28.7 |
| C1CCC2(CCCc3nnns3)NNCCCC2C1 + ClCl (chlorine) -> ClC1CCC2CCCNNC2(CCCc2nnns2)C1 + Cl (hydrogen chloride) | chlorination of a saturated carbon | -32.3 |
| C1CCC2(OC3CCSC3)CCCOCC2C1 + OO (hydrogen peroxide) -> O=S1CCC(OC23CCCCC2COCCC3)C1 + O (water) | oxidation of the sulfur atom with hydrogen peroxide | -50.5 |
| C1CCC2(OC3CCSC3)CCCOCC2C1 + ClCl (chlorine) -> ClC1CCC2(OC3CCSC3)CCCCC2CO1 + Cl (hydrogen chloride) | chlorination of a saturated carbon | -36.3 |
| C1CCC23CCCC2NC3C1 + ClCl (chlorine) -> ClC1CCC23CCCCC2NC13 + Cl (hydrogen chloride) | chlorination of a saturated carbon | -33.6 |
| C1CCC23CCCC2NC3C1 + ClCl (chlorine) -> ClC1CCC23CCCC2NC3C1 + Cl (hydrogen chloride) | chlorination of a saturated carbon | -32.4 |
| C1CCC23CCNC2SNC3C1 + ClCl (chlorine) -> ClC1CC23CCCCC2NSC3N1 + Cl (hydrogen chloride) | chlorination of a saturated carbon | -35.4 |
| C1CCC23CCNC2SNC3C1 + ClCl (chlorine) -> ClC1CCCC23CCNC2SNC13 + Cl (hydrogen chloride) | chlorination of a saturated carbon | -30.9 |
| C1CCC23CCSC2OCCC3C1 + OO (hydrogen peroxide) -> O=S1CCC23CCCCC2CCOC13 + O (water) | oxidation of the sulfur atom with hydrogen peroxide | -48.5 |
| C1CCC23CCSC2OCCC3C1 + ClCl (chlorine) -> ClC1CSC2OCCC3CCCCC132 + Cl (hydrogen chloride) | chlorination of a saturated carbon | -24.5 |
| C1CCC23OCCC2SCC3C1 + ClCl (chlorine) -> ClC1SC2CCOC23CCCCC13 + Cl (hydrogen chloride) | chlorination of a saturated carbon | -27.9 |
| C1CCC23OCCC2SCC3C1 + OO (hydrogen peroxide) -> O=S1CC2CCCCC23OCCC13 + O (water) | oxidation of the sulfur atom with hydrogen peroxide | -50.6 |
| C1CCC23SCCC2CCCC3C1 + OO (hydrogen peroxide) -> O=S1CCC2CCCC3CCCCC321 + O (water) | oxidation of the sulfur atom with hydrogen peroxide | -49.7 |
| C1CCC23SCCC2CCCC3C1 + ClCl (chlorine) -> ClC12CCCC3CCCCC31SCC2 + Cl (hydrogen chloride) | chlorination of a saturated carbon | -30.9 |